Bond dissociation enthalpy by substituent (computed, isolated molecules, 298.15 K, from a machine-learned potential, ±2 kJ/mol):

| substituent | molecule | product | bond dissociation enthalpy (kJ/mol) |
| --- | --- | --- | --- |
| 2-thienyl | O=C=C(Cc1cccs1)C1CC1 | O=C=[C]C1CC1 + [CH2]c1cccs1 | 298.3 |
| phenyl | O=C=C(Cc1ccccc1)C1CC1 | O=C=[C]C1CC1 + [CH2]c1ccccc1 | 309.7 |
| methoxycarbonyl | COC(=O)CC(=C=O)C1CC1 | [CH2]C(=O)OC + O=C=[C]C1CC1 | 340.7 |
| carbamoyl | NC(=O)CC(=C=O)C1CC1 | [CH2]C(N)=O + O=C=[C]C1CC1 | 344.1 |
| chloro | O=C=C(CCl)C1CC1 | O=C=[C]C1CC1 + [CH2]Cl | 354.3 |
| H | CC(=C=O)C1CC1 | [CH3] + O=C=[C]C1CC1 | 359.2 |
| acetoxy | CC(=O)OCC(=C=O)C1CC1 | [CH2]OC(C)=O + O=C=[C]C1CC1 | 360.7 |

| substituent | molecule | product | bond dissociation enthalpy (kJ/mol) |
| --- | --- | --- | --- |
| vinyl | C=CCOC(=O)C(O)C(C)(C)C | C=C[CH]OC(=O)C(O)C(C)(C)C + [H] | 350.0 |
| phenyl | CC(C)(C)C(O)C(=O)OCc1ccccc1 | CC(C)(C)C(O)C(=O)O[CH]c1ccccc1 + [H] | 365.8 |
| ethynyl | C#CCOC(=O)C(O)C(C)(C)C | C#C[CH]OC(=O)C(O)C(C)(C)C + [H] | 368.9 |
| formyl | CC(C)(C)C(O)C(=O)OCC=O | CC(C)(C)C(O)C(=O)O[CH]C=O + [H] | 378.4 |
| cyano | CC(C)(C)C(O)C(=O)OCC#N | CC(C)(C)C(O)C(=O)O[CH]C#N + [H] | 382.3 |
| carbamoyl | CC(C)(C)C(O)C(=O)OCC(N)=O | CC(C)(C)C(O)C(=O)O[CH]C(N)=O + [H] | 391.4 |
| methylthio | CSCOC(=O)C(O)C(C)(C)C | CS[CH]OC(=O)C(O)C(C)(C)C + [H] | 394.8 |
| methoxycarbonyl | COC(=O)COC(=O)C(O)C(C)(C)C | COC(=O)[CH]OC(=O)C(O)C(C)(C)C + [H] | 400.5 |
| dimethylamino | CN(C)COC(=O)C(O)C(C)(C)C | CN(C)[CH]OC(=O)C(O)C(C)(C)C + [H] | 402.7 |
| cyclopropyl | CC(C)(C)C(O)C(=O)OCC1CC1 | CC(C)(C)C(O)C(=O)O[CH]C1CC1 + [H] | 405.0 |
| amino | CC(C)(C)C(O)C(=O)OCN | CC(C)(C)C(O)C(=O)O[CH]N + [H] | 406.3 |
| methoxy | COCOC(=O)C(O)C(C)(C)C | CO[CH]OC(=O)C(O)C(C)(C)C + [H] | 409.6 |
| methyl | CCOC(=O)C(O)C(C)(C)C | C[CH]OC(=O)C(O)C(C)(C)C + [H] | 410.6 |
| ethyl | CCCOC(=O)C(O)C(C)(C)C | CC[CH]OC(=O)C(O)C(C)(C)C + [H] | 412.2 |
| chloro | CC(C)(C)C(O)C(=O)OCCl | CC(C)(C)C(O)C(=O)O[CH]Cl + [H] | 414.9 |
| tert-butyl | CC(C)(C)COC(=O)C(O)C(C)(C)C | CC(C)(C)[CH]OC(=O)C(O)C(C)(C)C + [H] | 415.3 |
| acetamido | CC(=O)NCOC(=O)C(O)C(C)(C)C | CC(=O)N[CH]OC(=O)C(O)C(C)(C)C + [H] | 416.2 |
| methylsulfonyl | CC(C)(C)C(O)C(=O)OCS(C)(=O)=O | CC(C)(C)C(O)C(=O)O[CH]S(C)(=O)=O + [H] | 418.7 |
| nitro | CC(C)(C)C(O)C(=O)OC[N+](=O)[O-] | CC(C)(C)C(O)C(=O)O[CH][N+](=O)[O-] + [H] | 418.9 |
| fluoro | CC(C)(C)C(O)C(=O)OCF | CC(C)(C)C(O)C(=O)O[CH]F + [H] | 427.0 |

| substituent | molecule | product | bond dissociation enthalpy (kJ/mol) |
| --- | --- | --- | --- |
| hydroxy | OCO[SiH2]Oc1ccccc1 | OCO[SiH]Oc1ccccc1 + [H] | 398.4 |
| dimethylamino | CN(C)CO[SiH2]Oc1ccccc1 | CN(C)CO[SiH]Oc1ccccc1 + [H] | 399.8 |
| dimethylphosphino | CP(C)CO[SiH2]Oc1ccccc1 | CP(C)CO[SiH]Oc1ccccc1 + [H] | 399.8 |
| trimethylsilyl | C[Si](C)(C)CO[SiH2]Oc1ccccc1 | C[Si](C)(C)CO[SiH]Oc1ccccc1 + [H] | 400.2 |
| silyl | [SiH3]CO[SiH2]Oc1ccccc1 | [SiH3]CO[SiH]Oc1ccccc1 + [H] | 400.9 |
| H | CO[SiH2]Oc1ccccc1 | CO[SiH]Oc1ccccc1 + [H] | 400.9 |
| formyl | O=CCO[SiH2]Oc1ccccc1 | O=CCO[SiH]Oc1ccccc1 + [H] | 402.4 |